Proton affinities (calculated, isolated molecules, 298.15 K, machine-learned potential, ±1.9 kJ/mol)

C=C=CCC(N)=O

| ion formed | atom | proton affinity (kJ/mol) |
| --- | --- | --- |
| C=C=CCC(N)=[OH+] | O | 891 |

C=C=CCCC#N

| ion formed | atom | proton affinity (kJ/mol) |
| --- | --- | --- |
| C=C=CCCC#[NH+] | N | 808 |

C=C=CCCC(=O)O

| ion formed | atom | proton affinity (kJ/mol) |
| --- | --- | --- |
| C=C=CCCC(O)=[OH+] | O | 832 |

C=C=CCCC(C)=O

| ion formed | atom | proton affinity (kJ/mol) |
| --- | --- | --- |
| C=C=CCCC(C)=[OH+] | O | 855 |